Distorted molecules, calculated positions (Å), relaxed positions (Å), forces (kJ/mol/Å, ±0.9) and work on the way back, half of force times distance (kJ/mol). Atoms in the order of the SMILES, hydrogens last

Cc1ccc(/C=C/C(=O)OCS)cc1:

Positions:
C1 -3.847 -1.618 -2.875
C2 -2.739 -1.212 -1.899
C3 -2.499 -1.939 -0.794
C4 -1.479 -1.596 0.088
C5 -0.659 -0.445 -0.112
C6 0.392 -0.119 0.813
C7 1.240 0.873 0.734
C8 2.204 1.104 1.767
O9 2.383 0.378 2.716
O10 3.028 2.146 1.540
C11 4.037 2.445 2.484
S12 5.461 1.401 2.335
C13 -0.922 0.291 -1.316
C14 -1.942 -0.091 -2.178
H15 -4.363 -2.555 -2.522
H16 -3.449 -1.775 -3.862
H17 -4.600 -0.839 -2.937
H18 -3.068 -2.817 -0.567
H19 -1.233 -2.236 0.961
H20 0.508 -0.761 1.658
H21 1.229 1.598 -0.066
H22 3.615 2.346 3.468
H23 4.351 3.491 2.308
H24 4.911 0.318 2.946
H25 -0.331 1.146 -1.559
H26 -2.133 0.466 -3.084

Relaxed positions:
C1 -3.844 -1.611 -2.864
C2 -2.739 -1.229 -1.921
C3 -2.473 -1.975 -0.777
C4 -1.452 -1.607 0.091
C5 -0.667 -0.480 -0.157
C6 0.390 -0.138 0.789
C7 1.241 0.893 0.708
C8 2.246 1.089 1.764
O9 2.403 0.389 2.737
O10 2.996 2.185 1.517
C11 4.001 2.451 2.493
S12 5.458 1.406 2.350
C13 -0.935 0.272 -1.309
C14 -1.952 -0.100 -2.172
H15 -4.324 -2.535 -2.551
H16 -3.461 -1.751 -3.875
H17 -4.604 -0.831 -2.907
H18 -3.067 -2.854 -0.564
H19 -1.258 -2.199 0.976
H20 0.494 -0.790 1.650
H21 1.237 1.609 -0.099
H22 3.577 2.359 3.488
H23 4.325 3.468 2.303
H24 4.898 0.333 2.920
H25 -0.346 1.150 -1.532
H26 -2.144 0.494 -3.056

Forces:
C1 -12.5 -57.1 121.1
C2 -98.3 71.9 -219.2
C3 75.8 -82.2 177.2
C4 138.8 65.0 88.2
C5 -155.6 -78.3 -167.2
C6 -80.7 -114.8 17.8
C7 33.0 204.3 -114.5
C8 185.3 -50.8 109.3
O9 -25.0 -19.4 59.8
O10 -72.9 81.1 -114.0
C11 -24.8 34.6 12.6
S12 38.8 -66.4 18.8
C13 -32.6 -75.7 74.1
C14 25.7 -3.5 38.0
H15 57.5 88.4 -40.2
H16 13.9 -13.5 -36.8
H17 -9.9 12.3 -2.8
H18 -29.8 -30.1 -4.5
H19 -40.2 45.6 -61.6
H20 -6.4 -41.1 48.6
H21 -3.6 -0.6 -10.5
H22 -6.7 3.8 43.4
H23 -21.7 -68.9 -4.2
H24 16.7 45.8 -24.9
H25 28.0 40.5 -8.6
H26 7.2 9.3 0.0

Work:
C1 0.4
C2 1.8
C3 4.0
C4 1.6
C5 5.8
C6 1.0
C7 3.5
C8 4.1
O9 0.3
O10 4.1
C11 0.6
S12 -0.1
C13 1.2
C14 0.0
H15 2.6
H16 0.0
H17 0.0
H18 0.5
H19 0.9
H20 0.4
H21 0.2
H22 0.6
H23 1.1
H24 0.6
H25 -0.2
H26 0.1

Sum of the work: 35.0 kJ/mol. Energy above the relaxed shape: 35.0 kJ/mol

N#CC(N)(CO)CO:

Positions:
N1 1.779 -2.317 -0.001
C2 1.051 -1.418 0.031
C3 0.132 -0.265 0.142
N4 -1.199 -0.647 0.597
C5 0.715 0.714 1.175
O6 -0.154 1.798 1.370
C7 0.004 0.416 -1.214
O8 -0.661 -0.490 -2.077
H9 -1.139 -1.317 1.353
H10 -1.641 -1.032 -0.074
H11 1.667 1.107 0.823
H12 0.894 0.166 2.105
H13 -1.036 1.414 1.450
H14 -0.567 1.334 -1.076
H15 1.002 0.660 -1.584
H16 -0.786 -0.072 -2.928

Relaxed positions:
N1 1.779 -2.317 -0.001
C2 1.051 -1.418 0.031
C3 0.132 -0.265 0.142
N4 -1.199 -0.647 0.597
C5 0.715 0.714 1.175
O6 -0.154 1.798 1.370
C7 0.004 0.416 -1.214
O8 -0.661 -0.490 -2.077
H9 -1.139 -1.317 1.353
H10 -1.701 -1.085 -0.166
H11 1.667 1.107 0.823
H12 0.894 0.166 2.105
H13 -1.036 1.414 1.450
H14 -0.567 1.334 -1.076
H15 1.002 0.660 -1.584
H16 -0.786 -0.072 -2.928

Forces:
N1 -4.2 6.0 0.5
C2 3.8 -7.3 -0.7
C3 4.1 9.1 7.9
N4 384.0 304.9 563.0
C5 1.5 1.3 -4.0
O6 -2.2 -0.5 0.2
C7 2.5 -0.7 -0.2
O8 0.0 -1.8 5.3
H9 3.3 9.5 6.5
H10 -392.2 -321.9 -579.2
H11 0.1 0.1 0.9
H12 -0.2 -1.0 1.2
H13 2.4 0.6 0.3
H14 -0.8 0.8 0.0
H15 -1.3 -0.4 1.2
H16 -1.0 1.4 -2.9

Work:
N1 0.0
C2 0.0
C3 0.0
N4 0.0
C5 0.0
O6 0.0
C7 0.0
O8 0.0
H9 0.0
H10 46.9
H11 0.0
H12 0.0
H13 0.0
H14 0.0
H15 0.0
H16 0.0

Sum of the work: 46.9 kJ/mol. Energy above the relaxed shape: 41.0 kJ/mol